# Electron affinities of radicals, computed (isolated molecules, 298.15 K, ±2 kJ/mol)

radical: anion, electron affinity (kJ/mol)
C=CC(CC(C)=O)OC(=O)[CH]N(C)C: C=CC(CC(C)=O)OC(=O)[CH-]N(C)C, 141
C=CC(CCO)OC(=O)[CH]O: C=CC(CCO)OC(=O)[CH-]O, 167
[CH2]C(=O)OC(C=C)CC: C=CC(CC)OC([CH2-])=O, 175
[CH2]C(=O)CC(C=C)OC(=O)CN(C)C: C=CC(CC([CH2-])=O)OC(=O)CN(C)C, 215
C=CC([CH]C(C)=O)OC(=O)CN(C)C: C=CC([CH-]C(C)=O)OC(=O)CN(C)C, 224
[CH2]C(=O)CC(C=C)OC(=O)CC=O: C=CC(CC([CH2-])=O)OC(=O)CC=O, 236
C=CC(CC[O])OC(=O)CO: C=CC(CC[O-])OC(=O)CO, 238
C=CC(CC[O])OC(=O)CS(C)(=O)=O: C=CC(CC[O-])OC(=O)CS(C)(=O)=O, 266
[CH2]S(=O)(=O)CC(=O)OC(C=C)CCO: C=CC(CCO)OC(=O)CS([CH2-])(=O)=O, 266
C=CC(CCO)OC(=O)C[O]: C=CC(CCO)OC(=O)C[O-], 278
C=CC(CCO)OC(=O)[CH]c1ccc(C#N)cc1: C=CC(CCO)OC(=O)[CH-]c1ccc(C#N)cc1, 281
C=CC(CC(C)=O)OC(=O)[CH]C=O: C=CC(CC(C)=O)OC(=O)[CH-]C=O, 301
C=CC(CCO)OC(=O)[CH]S(C)(=O)=O: C=CC(CCO)OC(=O)[CH-]S(C)(=O)=O, 340